Calculated positions (Å) and forces (eV/Å, ±0.009), distorted molecules. Atoms in the order of the SMILES, hydrogens last

C=CNC(=O)NOC(C)=O

Energy above the relaxed shape: 10.235 eV

atom x y z Fx Fy Fz
C1 0.746 -1.764 2.843 7.640 9.061 -0.103
C2 1.248 -0.472 2.220 -5.681 -7.104 1.582
N3 0.336 -0.014 1.281 1.298 0.595 -1.355
C4 0.846 1.046 0.619 -2.949 4.400 -1.945
O5 1.768 1.772 0.898 1.796 -0.829 0.631
N6 -0.098 1.684 -0.268 -2.212 -5.540 6.776
O7 -1.118 0.747 -0.612 1.132 1.891 -3.559
C8 -0.737 0.557 -2.191 -11.259 -10.566 9.312
C9 -1.567 -0.663 -2.504 -9.037 42.947 -8.850
O10 0.133 1.050 -2.550 11.239 7.322 -6.454
H11 0.054 -2.303 2.423 -3.580 -2.927 -1.737
H12 1.574 -1.895 3.484 -0.064 -2.010 1.291
H13 2.092 0.122 2.440 0.524 0.378 0.342
H14 -0.434 -0.534 0.803 1.254 0.595 1.058
H15 0.187 2.259 -0.925 1.842 3.017 -3.905
H16 -2.655 -0.326 -1.980 2.755 -1.055 -1.551
H17 -1.504 -1.374 -2.393 5.536 -39.155 7.021
H18 -1.721 -0.436 -3.628 -0.231 -1.020 1.444

C=CCC(=C)CO/C=C\CC(C)=O

Energy above the relaxed shape: 0.639 eV

atom x y z Fx Fy Fz
C1 -2.533 -0.001 1.751 1.973 1.684 5.526
C2 -2.833 -0.421 0.602 -1.869 -1.712 -4.392
C3 -1.888 -1.060 -0.345 1.416 0.594 -0.583
C4 -1.620 -0.155 -1.565 -0.082 -0.362 1.033
C5 -1.978 -0.467 -2.805 -0.452 -1.072 0.170
C6 -0.946 1.147 -1.278 0.082 0.233 -0.018
O7 0.263 0.950 -0.548 0.259 -0.105 -0.658
C8 1.262 0.311 -1.274 -0.612 1.431 2.703
C9 2.466 0.271 -0.731 1.858 -1.163 -1.377
C10 2.965 0.887 0.534 -1.770 1.201 -0.247
C11 2.991 -0.154 1.582 3.439 -1.797 2.174
C12 1.709 -0.537 2.269 -0.081 -0.076 -1.741
O13 4.094 -0.682 1.938 -3.169 1.400 -1.130
H14 -3.256 0.446 2.414 -0.249 0.091 -0.060
H15 -1.529 -0.078 2.239 -0.790 -0.038 -0.877
H16 -3.871 -0.340 0.239 0.491 0.091 0.169
H17 -0.933 -1.290 0.188 -0.581 0.322 -0.469
H18 -2.245 -1.990 -0.733 -0.466 -0.649 -0.110
H19 -2.509 -1.411 -3.019 0.374 0.676 -0.004
H20 -1.732 0.202 -3.600 -0.050 0.196 -0.534
H21 -1.565 1.784 -0.643 0.064 -0.132 0.006
H22 -0.752 1.691 -2.211 0.036 -0.070 0.102
H23 0.984 -0.142 -2.165 -0.423 -0.751 -1.472
H24 3.215 -0.326 -1.299 -0.584 0.539 0.447
H25 2.234 1.693 0.814 0.634 -0.629 -0.062
H26 3.935 1.323 0.393 0.450 0.017 0.002
H27 0.908 -0.584 1.518 0.156 -0.165 0.116
H28 1.406 0.252 2.913 -0.083 0.641 0.853
H29 1.824 -1.475 2.767 0.030 -0.393 0.434